# Isomers (calculated, gas phase, 298.15 K)

## C8H12FNS (±0.02 eV)

isomer: relative enthalpy (eV)
C=C[C@@H]1C[C@@]2(F)SCNC[C@@H]12: 0.631
CN(C)C[C@@H](F)c1cccs1: 0.071
CC(C)(C)[C@@]1(C#N)CS[C@@H]1F: 0.000

## C13H28BrN3Si (±0.012 eV)

CN[C@@H]1CC[C@H](N(C)C2CC2)[C@@](Br)([Si](C)(C)C)N1: 0.065
CN[C@@H]1CC[C@H](N(C)C2CC2)[C@](Br)([Si](C)(C)C)N1: 0.000
CN[C@@H]1CC[C@@H](N(C)C2CC2)[C@](Br)([Si](C)(C)C)N1: 0.117

## C13H15BrN4O5S (±0.015 eV)

C=CC[C@@H](Oc1ncnc(S(=O)(=O)[C@@H](C#N)N(C)C)c1Br)C(=O)O: 0.000
C=CC[C@@H](Oc1ncnc(S(=O)(=O)[C@H](C#N)N(C)C)c1Br)C(=O)O: 0.001

## C10H16 (±0.02 eV)

C#CC1CCCCCCC1: 1.533
C1C[C@@H]2CC[C@H]3CC[C@@]23C1: 0.083
C1CC[C@@]23CCC[C@@H]2[C@H]3C1: 0.091
C1C[C@H]2[C@@H]3CCC[C@@H]3[C@H]2C1: 0.000
C1C[C@@H]2CCC[C@@]23C[C@H]3C1: 0.115

## C12H17N3O (±0.011 eV)

CN[C@@H]1CC[C@@H](CC(=O)c2cccnn2)C1: 0.024
CN[C@@H]1CC[C@H](CC(=O)c2cccnn2)C1: 0.000

## C11H10N6O3 (±0.04 eV)

CC(=O)Nc1ccc(C(=O)Nc2nnn[nH]2)cc1C=O: 0.000
CC(C)Oc1onnc1NC(=O)c1cc(C#N)cnn1: 2.989
NNc1cc([N+](=O)[O-])nc(C(=O)Nc2ccccc2)n1: 2.873
Cn1nnnc1OCCc1ccc(C#N)c(C(=O)O)n1: 1.377